Calculated dissociation curves (isolated molecules, molecules kept rigid in the shapes that they have in contact, zero with the same shapes far apart, from a machine-learned potential, ±0.4 kJ/mol):

OB(O)/C=C/F and chloroform (ClC(Cl)Cl), O···Cl:

distance (Å): interaction energy (kJ/mol)
2.90: -5.8
3.10: -13.8
3.30: -15.6
3.50: -14.6
3.70: -12.5
4.00: -9.1
4.30: -6.3
4.80: -3.3
5.30: -1.6
6.30: -0.3
7.30: 0.0
9.30: 0.1

hydrogen chloride (Cl) and cyclopentadiene (C1=CCC=C1), Cl···C:

3.17: -8.2
3.37: -16.1
3.57: -17.9
3.77: -16.9
3.97: -14.8
4.27: -11.4
4.57: -8.4
5.07: -5.1
5.57: -3.2
6.57: -1.4
7.57: -0.8
9.57: -0.2

NC[C@@H]1N[C@@H]1Cl and methanethiol (CS), C···S:

3.29: -9.6
3.49: -18.1
3.69: -20.0
3.89: -18.8
4.09: -16.5
4.39: -12.8
4.69: -9.6
5.19: -6.0
5.69: -3.8
6.69: -1.7
7.69: -0.9
9.69: -0.4

hydrogen chloride (Cl) and chlorine (ClCl), Cl···Cl:

2.89: -1.9
3.09: -5.6
3.29: -6.4
3.49: -5.9
3.69: -5.0
3.99: -3.6
4.29: -2.6
4.79: -1.4
5.29: -0.8
6.29: -0.2
7.29: -0.1
9.29: 0.0

C#CCOC and hydrogen fluoride (F), O···H:

1.26: -1.1
1.46: -34.7
1.66: -41.3
1.86: -38.1
2.06: -32.0
2.36: -23.0
2.66: -16.1
3.16: -9.1
3.66: -5.4
4.66: -2.2
5.66: -1.1
7.66: -0.4

hydrogen cyanide (C#N) and tetrahydrofuran (C1CCOC1), H···O:

1.54: -10.3
1.74: -25.0
1.94: -28.3
2.14: -26.7
2.34: -23.3
2.64: -18.0
2.94: -13.6
3.44: -8.7
3.94: -5.8
4.94: -3.0
5.94: -1.7
7.94: -0.7